Reaction enthalpies from bond strengths, computed (isolated molecules, 298.15 K, bond dissociation enthalpies in kcal/mol, machine-learned potential, ±0.5 kcal/mol):

O=C1OCCC1C1CO1 + F -> O=C1OCCC1F + C1CO1: ΔH 19.8 kcal/mol
  broken: C-C in O=C1OCCC1C1CO1 91.0, F-H in F 136.3
  formed: C-F in O=C1OCCC1F 103.6, C-H in C1CO1 103.9

CC(C)(C)CN=CCO + F -> CC(C)(C)CN=CCF + O: ΔH 3.5 kcal/mol
  broken: C-O in CC(C)(C)CN=CCO 85.0, F-H in F 136.3
  formed: C-F in CC(C)(C)CN=CCF 99.2, O-H in O 118.6

Oc1ccc(Br)nn1 + Br -> Brc1ccc(Br)nn1 + O: ΔH 7.0 kcal/mol
  broken: C-O in Oc1ccc(Br)nn1 116.0, Br-H in Br 87.2
  formed: C-Br in Brc1ccc(Br)nn1 77.6, O-H in O 118.6